**Calculated geometry and vibrations (isolated molecules, Å, at the energy minimum)**

O=[N+]([O-])[C@H](O)[C@H](O)Cc1ccco1, C7H9NO5:

Vibrational wavenumbers, cm⁻¹: 47, 62, 80, 99, 137, 172, 242, 280, 306, 323, 360, 390, 431, 453, 512, 610, 628, 653, 679, 754, 769, 820, 838, 846, 886, 900, 915, 922, 958, 1016, 1038, 1096, 1128, 1172, 1192, 1219, 1245, 1265, 1276, 1298, 1339, 1374, 1393, 1407, 1425, 1439, 1450, 1472, 1552, 1616, 1642, 3058, 3096, 3111, 3147, 3260, 3271, 3296, 3728, 3798
Zero-point energy: 442 kJ/mol
Entropy at 298.15 K (vibrations below 60 cm^-1 counted as 60): 453.1 J/(mol K)
Rotational constants (GHz): 1.399, 0.632, 0.532

22
O=[N+]([O-])[C@H](O)[C@H](O)Cc1ccco1 C7H9NO5
H 3.6662 0.7703 -1.1441
O 0.4705 1.4304 -1.3252
O -1.6568 -2.0447 2.4145
O -0.2049 -1.7278 -0.7145
C -0.6590 0.9674 0.7767
C 1.7125 1.3561 -1.8839
C 0.5917 1.0233 -0.0252
C 2.6147 0.9178 -0.9766
H 2.2608 0.3371 1.1784
C -1.7018 -0.0352 0.2659
H -2.5463 -0.0238 0.9538
H 0.5993 -1.2852 -0.4118
O 0.4308 -1.9206 1.8257
H -1.1422 1.9450 0.7786
N -0.7669 -1.8767 1.5981
C -1.2058 -1.4905 0.1933
C 1.8835 0.6978 0.2377
H 1.7808 1.6516 -2.9138
H -2.0436 -2.1414 -0.0368
H -1.4770 0.4022 -1.6039
H -0.3906 0.7314 1.8067
O -2.2160 0.3154 -0.9934

O=[N+]([O-])[C@H](O)[C@@H](O)Cc1ccco1, C7H9NO5:

Vibrational wavenumbers, cm⁻¹: 29, 37, 55, 60, 127, 182, 223, 270, 307, 339, 357, 410, 433, 454, 544, 610, 653, 692, 721, 750, 761, 792, 826, 856, 882, 900, 920, 942, 990, 1030, 1060, 1099, 1106, 1157, 1181, 1194, 1245, 1276, 1288, 1298, 1320, 1359, 1391, 1409, 1420, 1430, 1460, 1480, 1553, 1615, 1650, 3051, 3066, 3123, 3155, 3258, 3270, 3294, 3743, 3784
Zero-point energy: 442 kJ/mol
Entropy at 298.15 K (vibrations below 60 cm^-1 counted as 60): 461.0 J/(mol K)
Rotational constants (GHz): 1.456, 0.490, 0.446

22
O=[N+]([O-])[C@H](O)[C@@H](O)Cc1ccco1 C7H9NO5
C -0.7051 -0.9556 2.9172
H -1.5256 -0.0750 -0.8280
H 1.2192 0.8705 -2.5456
H -1.5685 -0.9734 3.5552
O 1.3618 1.3153 -1.6996
H -1.0330 0.2068 -3.0643
O -0.9178 2.4458 -2.6518
H 1.2731 -1.2804 -0.8819
H 2.3004 -0.7687 1.6382
N -0.8011 2.2757 -1.4447
O -1.4586 2.8274 -0.5821
C -0.5060 -0.1353 -1.2173
O -0.9422 -1.1513 1.5907
C 0.1950 1.2095 -0.9940
C 0.2662 -1.0958 0.9593
H 0.3666 1.4218 0.0563
H -0.2296 -2.1958 -0.7948
C 1.2524 -0.8636 1.8613
H 1.0824 -0.6026 4.0965
C 0.6169 -0.7757 3.1432
C 0.2482 -1.2568 -0.5146
O -0.4946 -0.4429 -2.5992

C1CC[C@H]2NCSCC[C@H]2C1, C9H17NS:

Vibrational wavenumbers, cm⁻¹: 75, 144, 164, 214, 258, 282, 314, 352, 368, 390, 440, 491, 512, 590, 609, 657, 705, 749, 792, 823, 856, 871, 900, 921, 936, 973, 979, 1002, 1049, 1061, 1081, 1095, 1108, 1126, 1157, 1174, 1195, 1221, 1255, 1272, 1277, 1294, 1312, 1324, 1329, 1346, 1364, 1373, 1382, 1389, 1392, 1406, 1419, 1471, 1480, 1486, 1491, 1494, 1503, 1515, 1522, 2968, 2994, 3014, 3023, 3024, 3035, 3043, 3048, 3064, 3067, 3074, 3076, 3084, 3092, 3103, 3132, 3516
Zero-point energy: 670 kJ/mol
Entropy at 298.15 K (vibrations below 60 cm^-1 counted as 60): 406.7 J/(mol K)
Rotational constants (GHz): 1.864, 0.692, 0.599

28
C1CC[C@H]2NCSCC[C@H]2C1 C9H17NS
H 0.5693 -1.7965 -2.3778
H -1.4627 1.2331 1.9577
H 2.5031 -1.0570 -0.9011
H 0.9715 1.3738 0.9618
H 1.8911 -0.9539 -3.1816
H 0.4376 -0.9911 2.8132
H -2.7160 -0.5238 0.7594
H -1.5311 -1.7283 1.2320
N -1.1557 0.9953 -0.6978
H -2.1402 1.0092 -0.9333
C -1.2470 0.1873 2.1809
C 1.0807 -0.8375 -2.4643
H 2.0366 0.5945 -1.1731
H 2.1431 0.1594 1.4598
S -0.0857 0.3588 -3.2099
H -1.8390 -0.0886 3.0548
C 0.6625 -0.5532 0.0686
H 0.5625 1.8755 -1.4721
C 1.0844 0.3233 1.2444
H 0.5300 0.6925 3.3007
C -1.6569 -0.6700 0.9874
H -0.9311 2.3291 -2.2667
C 0.2403 0.0332 2.4813
C -0.8252 -0.3601 -0.2567
H 0.7219 -1.5971 0.4001
C 1.6406 -0.4201 -1.1120
C -0.3956 1.4958 -1.8155
H -1.0888 -1.0836 -1.0401

C=CC/C=C\P(=O)(OC)OC, C7H13O3P:

Vibrational wavenumbers, cm⁻¹: 28, 47, 67, 82, 107, 109, 124, 141, 187, 212, 244, 268, 294, 390, 426, 451, 490, 551, 590, 609, 738, 764, 825, 860, 910, 932, 955, 1020, 1024, 1039, 1083, 1105, 1105, 1190, 1191, 1203, 1215, 1217, 1282, 1292, 1327, 1353, 1417, 1454, 1481, 1483, 1489, 1509, 1509, 1517, 1518, 1678, 1688, 3026, 3046, 3057, 3097, 3130, 3134, 3141, 3145, 3158, 3166, 3167, 3170, 3237
Zero-point energy: 517 kJ/mol
Entropy at 298.15 K (vibrations below 60 cm^-1 counted as 60): 492.0 J/(mol K)
Rotational constants (GHz): 1.795, 0.598, 0.533

24
C=CC/C=C\P(=O)(OC)OC C7H13O3P
H -0.4050 -1.1236 -2.7972
H -1.2836 2.8392 3.6051
C -1.3150 -1.3386 -0.3997
C 0.5532 -2.5377 -1.5527
H -2.3483 0.4582 -0.1166
C 0.3335 -1.9092 -2.7072
H 0.8911 -2.1701 -3.5948
H 1.0928 0.8466 -1.5528
H -0.0015 3.2991 2.4602
H -2.1413 -1.7276 -0.9876
H 0.2244 1.8936 3.5336
H 0.5646 -1.8622 0.4718
P -0.2166 0.7946 1.0132
H -0.5069 -3.2114 0.1513
O 0.8606 0.0148 1.6249
O 0.3104 1.9364 0.0393
C -1.4408 -0.0982 0.0868
H 1.6574 2.5222 -1.3595
C -0.1471 -2.2599 -0.2515
C -0.4971 2.4683 2.9577
O -1.1347 1.6266 1.9861
C 1.3978 1.6088 -0.8357
H 2.2452 1.2465 -0.2593
H 1.3068 -3.3161 -1.5156

C#CC/C=C/CO[C@H](C=C)CC(C)=O, C12H16O2:

Vibrational wavenumbers, cm⁻¹: 22, 30, 38, 54, 78, 82, 113, 138, 153, 174, 207, 244, 278, 300, 315, 324, 356, 400, 427, 478, 538, 579, 628, 643, 652, 661, 665, 768, 815, 838, 878, 929, 948, 961, 965, 988, 1000, 1007, 1020, 1029, 1064, 1087, 1115, 1130, 1162, 1191, 1240, 1241, 1273, 1285, 1316, 1322, 1338, 1363, 1383, 1398, 1404, 1421, 1442, 1448, 1472, 1473, 1485, 1506, 1694, 1724, 1773, 2180, 3031, 3032, 3032, 3034, 3042, 3063, 3089, 3096, 3113, 3143, 3144, 3160, 3163, 3170, 3251, 3464
Zero-point energy: 656 kJ/mol
Entropy at 298.15 K (vibrations below 60 cm^-1 counted as 60): 540.1 J/(mol K)
Rotational constants (GHz): 1.290, 0.331, 0.290

30
C#CC/C=C/CO[C@H](C=C)CC(C)=O C12H16O2
C 1.4744 1.1784 0.4424
H 0.5690 0.7491 -4.6727
C -1.5482 -0.0991 -0.3683
C 1.1940 -0.1101 -4.4254
H -2.4965 0.3536 -0.6559
C 0.9496 2.2254 1.0731
H 0.7695 -0.6738 -0.3302
C -1.2397 -1.8267 3.1211
H -1.6034 1.1594 5.3203
H 1.3972 1.5258 -2.3240
C 0.7728 0.3814 -0.6194
H -0.2895 -2.3168 3.3460
H 2.5633 0.3097 -1.8341
C 0.9656 -0.4743 -2.9833
H -1.4372 -1.0480 -0.9000
O -0.5591 0.8236 -0.8208
H -1.6210 0.5440 1.7503
H 2.4839 0.8549 0.6745
H -1.1642 -2.3792 0.9954
H -2.0163 -2.5539 3.3700
C 1.4924 0.5040 -1.9526
H 0.9393 -0.9457 -5.0695
C -1.5033 0.3103 4.6916
H 2.2298 0.1904 -4.5834
C -1.3860 -0.6593 3.9860
O 0.4030 -1.4978 -2.6609
H -0.0530 2.5580 0.8478
C -1.2985 -1.5225 1.6483
C -1.4994 -0.3217 1.1096
H 1.5113 2.7611 1.8241